**Conformers (computed, gas phase, atoms numbered as in the SMILES, hydrogens last, from a machine-learned potential, ±0.1 kcal/mol)**

**CP(C)[C@@]12CCCNCC[C@@H]1[C@@H](C(=O)O)CC2**

{"conformer": "1", "shape": "C1-P2-C4-C5 60°; C11-C12-C13-O14 43°; C12-C13-O15-H37 -178°", "energy_above_the_lowest_kcal_per_mol": 0.00}
{"conformer": "2", "shape": "C1-P2-C4-C5 77°; C11-C12-C13-O14 99°; C12-C13-O15-H37 177°", "energy_above_the_lowest_kcal_per_mol": 1.10}
{"conformer": "3", "shape": "C1-P2-C4-C5 76°; C11-C12-C13-O14 9°; C12-C13-O15-H37 -179°", "energy_above_the_lowest_kcal_per_mol": 1.26}
{"conformer": "4", "shape": "C1-P2-C4-C5 59°; C11-C12-C13-O14 26°; C12-C13-O15-H37 -177°", "energy_above_the_lowest_kcal_per_mol": 2.58}
{"conformer": "5", "shape": "C1-P2-C4-C5 160°; C11-C12-C13-O14 63°; C12-C13-O15-H37 179°", "energy_above_the_lowest_kcal_per_mol": 3.75}

**CP(C)[C@@]12CCCNCC[C@@H]1[C@H](C(=O)O)CC2**

{"conformer": "1", "shape": "C1-P2-C4-C5 159°; C11-C12-C13-O14 -43°; C12-C13-O15-H37 177°", "energy_above_the_lowest_kcal_per_mol": 0.00}
{"conformer": "2", "shape": "C1-P2-C4-C5 159°; C11-C12-C13-O14 116°; C12-C13-O15-H37 -180°", "energy_above_the_lowest_kcal_per_mol": 0.99}
{"conformer": "3", "shape": "C1-P2-C4-C5 158°; C11-C12-C13-O14 -44°; C12-C13-O15-H37 177°", "energy_above_the_lowest_kcal_per_mol": 1.03}
{"conformer": "4", "shape": "C1-P2-C4-C5 41°; C11-C12-C13-O14 -117°; C12-C13-O15-H37 180°", "energy_above_the_lowest_kcal_per_mol": 1.24}
{"conformer": "5", "shape": "C1-P2-C4-C5 35°; C11-C12-C13-O14 117°; C12-C13-O15-H37 -179°", "energy_above_the_lowest_kcal_per_mol": 2.16}

**CP(C)[C@@]12CCCNCC[C@H]1[C@H](C(=O)O)CC2**

{"conformer": "1", "shape": "C1-P2-C4-C5 -46°; C11-C12-C13-O14 -24°; C12-C13-O15-H37 177°", "energy_above_the_lowest_kcal_per_mol": 0.00}
{"conformer": "2", "shape": "C1-P2-C4-C5 -48°; C11-C12-C13-O14 106°; C12-C13-O15-H37 177°", "energy_above_the_lowest_kcal_per_mol": 0.10}
{"conformer": "3", "shape": "C1-P2-C4-C5 153°; C11-C12-C13-O14 -18°; C12-C13-O15-H37 177°", "energy_above_the_lowest_kcal_per_mol": 1.14}
{"conformer": "4", "shape": "C1-P2-C4-C5 153°; C11-C12-C13-O14 106°; C12-C13-O15-H37 178°", "energy_above_the_lowest_kcal_per_mol": 1.51}
{"conformer": "5", "shape": "C1-P2-C4-C5 -46°; C11-C12-C13-O14 -15°; C12-C13-O15-H37 178°", "energy_above_the_lowest_kcal_per_mol": 3.04}

**CP(C)[C@@]12CCN[C@@H]1CN[C@H](CCO)CC2**

{"conformer": "1", "shape": "C1-P2-C4-C5 -59°; N10-C11-C12-C13 -75°; C11-C12-C13-O14 59°; C12-C13-O14-H37 66°; hydrogen bond N10-H···O14 2.18 Å", "energy_above_the_lowest_kcal_per_mol": 0.00}
{"conformer": "2", "shape": "C1-P2-C4-C5 -52°; N10-C11-C12-C13 64°; C11-C12-C13-O14 -67°; C12-C13-O14-H37 42°; hydrogen bond O14-H···N10 1.96 Å", "energy_above_the_lowest_kcal_per_mol": 0.19}
{"conformer": "3", "shape": "C1-P2-C4-C5 -59°; N10-C11-C12-C13 67°; C11-C12-C13-O14 65°; C12-C13-O14-H37 68°", "energy_above_the_lowest_kcal_per_mol": 0.90}
{"conformer": "4", "shape": "C1-P2-C4-C5 172°; N10-C11-C12-C13 59°; C11-C12-C13-O14 55°; C12-C13-O14-H37 63°", "energy_above_the_lowest_kcal_per_mol": 1.98}
{"conformer": "5", "shape": "C1-P2-C4-C5 -59°; N10-C11-C12-C13 164°; C11-C12-C13-O14 78°; C12-C13-O14-H37 175°", "energy_above_the_lowest_kcal_per_mol": 2.18}

**CP(C)[C@@]12CCN[C@@H]1c1ncsc12**

{"conformer": "1", "shape": "C1-P2-C4-C5 76°", "energy_above_the_lowest_kcal_per_mol": 0.00}
{"conformer": "2", "shape": "C1-P2-C4-C5 -173°", "energy_above_the_lowest_kcal_per_mol": 1.41}
{"conformer": "3", "shape": "C1-P2-C4-C5 -51°", "energy_above_the_lowest_kcal_per_mol": 2.47}
{"conformer": "4", "shape": "C1-P2-C4-C5 -178°", "energy_above_the_lowest_kcal_per_mol": 3.95}
{"conformer": "5", "shape": "C1-P2-C4-C5 -66°", "energy_above_the_lowest_kcal_per_mol": 5.20}

**CP(C)[C@@]12CCN[C@H]1c1ncsc12**

{"conformer": "1", "shape": "C1-P2-C4-C5 -166°", "energy_above_the_lowest_kcal_per_mol": 0.00}
{"conformer": "2", "shape": "C1-P2-C4-C5 99°", "energy_above_the_lowest_kcal_per_mol": 0.68}
{"conformer": "3", "shape": "C1-P2-C4-C5 -11°", "energy_above_the_lowest_kcal_per_mol": 2.71}
{"conformer": "4", "shape": "C1-P2-C4-C5 -16°", "energy_above_the_lowest_kcal_per_mol": 2.84}
{"conformer": "5", "shape": "C1-P2-C4-C5 -143°", "energy_above_the_lowest_kcal_per_mol": 4.02}